Acidities (computed, isolated molecules, 298.15 K, ±0.5 kcal/mol)

**CP(C)C1NCCN1**

ion formed,atom,deprotonation enthalpy (kcal/mol)
CP(C)C1[N-]CCN1,N,379.3

**C#CC1CCN(C)CC1**

ion formed,atom,deprotonation enthalpy (kcal/mol)
[C-]#CC1CCN(C)CC1,C,378.3

**C=C(C)PCCO**

ion formed,atom,deprotonation enthalpy (kcal/mol)
C=C(C)PCC[O-],O,368.4